**Reaction energies (computed, gas phase, 298.15 K, ±4 kJ/mol)**

| reaction | heat of reaction (kJ/mol) | ΔG (kJ/mol) |
| --- | --- | --- |
| CC(=O)c1cccc(C(=O)OCCN)c1[N+](=O)[O-] + O ⇌ CC(=O)c1cccc(C(=O)OCCN)c1 + O[N+](=O)[O-] | 84 | 75 |
| CC=O + Cc1cccc(C(=O)OCCN)c1 ⇌ CC(=O)c1cccc(C(=O)OCCN)c1 + C | -41 | -29 |
| CC(=O)c1cccc(C(=O)OC(Cl)CN)c1 + Cl ⇌ CC(=O)c1cccc(C(=O)OCCN)c1 + ClCl | 125 | 121 |
| COC(C)(O)c1cccc(C(=O)OCCN)c1 ⇌ CC(=O)c1cccc(C(=O)OCCN)c1 + CO | 31 | -25 |
| CC(O)c1cccc(C(=O)OCCN)c1 ⇌ CC(=O)c1cccc(C(=O)OCCN)c1 + [H][H] | 52 | 15 |
| CN=C(C)c1cccc(C(=O)OCCN)c1 + O ⇌ CC(=O)c1cccc(C(=O)OCCN)c1 + CN | 0 | -7 |
| CC(=O)c1cc(C(=O)OCCN)cc([N+](=O)[O-])c1 + O ⇌ CC(=O)c1cccc(C(=O)OCCN)c1 + O[N+](=O)[O-] | 119 | 112 |
| CC(O)(C#N)c1cccc(C(=O)OCCN)c1 ⇌ CC(=O)c1cccc(C(=O)OCCN)c1 + C#N | 27 | -20 |
| COc1ccc(C(Cl)C(=O)Br)cc1 + Cl ⇌ COc1ccc(CC(=O)Br)cc1 + ClCl | 106 | 103 |
| COc1ccc(CC(=O)Br)c([N+](=O)[O-])c1 + O ⇌ COc1ccc(CC(=O)Br)cc1 + O[N+](=O)[O-] | 120 | 111 |
| COc1ccc(CC(=O)Br)cc1Cl + Cl ⇌ COc1ccc(CC(=O)Br)cc1 + ClCl | 114 | 111 |
| COc1ccc(CC(=O)Cl)cc1 + Br ⇌ COc1ccc(CC(=O)Br)cc1 + Cl | -5 | -4 |
| CC(=O)Br + COc1ccc(C)cc1 ⇌ COc1ccc(CC(=O)Br)cc1 + C | -9 | 4 |
| CCc1ccc(OC)cc1 + O=CBr ⇌ COc1ccc(CC(=O)Br)cc1 + C | -47 | -36 |
| COc1ccc(CC(=O)Br)cc1[N+](=O)[O-] + O ⇌ COc1ccc(CC(=O)Br)cc1 + O[N+](=O)[O-] | 100 | 93 |
| COc1ccc(CC(=O)Br)c(Cl)c1 + Cl ⇌ COc1ccc(CC(=O)Br)cc1 + ClCl | 124 | 121 |